**Calculated conformers of O=C(Nc1nnon1)[C@@]1([C@H](F)Oc2cnnc(Cl)c2)CCOCO1 (gas phase, atoms numbered as in the SMILES, hydrogens last, ±0.1 kcal/mol)**

{"conformer": "1", "shape": "O1-C2-N3-C4 -3°; C2-N3-C4-N5 -172°; O1-C2-C9-C10 -100°; C2-C9-C10-F11 177°; C9-C10-O12-C13 -164°; C2 on C9 axial; C10 on C9 equatorial", "delta_e_kcal_per_mol": 0.00}
{"conformer": "2", "shape": "O1-C2-N3-C4 0°; C2-N3-C4-N5 180°; O1-C2-C9-C10 -62°; C2-C9-C10-F11 -62°; C9-C10-O12-C13 -170°", "delta_e_kcal_per_mol": 0.87}
{"conformer": "3", "shape": "O1-C2-N3-C4 1°; C2-N3-C4-N5 180°; O1-C2-C9-C10 -84°; C2-C9-C10-F11 67°; C9-C10-O12-C13 -164°", "delta_e_kcal_per_mol": 1.96}
{"conformer": "4", "shape": "O1-C2-N3-C4 -4°; C2-N3-C4-N5 45°; O1-C2-C9-C10 -94°; C2-C9-C10-F11 175°; C9-C10-O12-C13 -163°", "delta_e_kcal_per_mol": 2.82}
{"conformer": "5", "shape": "O1-C2-N3-C4 -5°; C2-N3-C4-N5 -169°; O1-C2-C9-C10 126°; C2-C9-C10-F11 74°; C9-C10-O12-C13 -123°; C2 on C9 axial; C10 on C9 equatorial", "delta_e_kcal_per_mol": 3.34}